**Bond dissociation enthalpies, calculated (isolated molecules, 298.15 K, some bonds left out, ±0.6 kcal/mol)**

**CNC1c2cncc(OC(F)(F)F)c2CC1C(F)F**

bond	radicals formed	bond dissociation enthalpy (kcal/mol)
C-N	C[NH] + FC(F)C1[CH]c2cncc(OC(F)(F)F)c2C1	71.0
C-H	CN[C]1c2cncc(OC(F)(F)F)c2CC1C(F)F + [H]	79.9
C-O	CNC1c2cncc([O])c2CC1C(F)F + F[C](F)F	80.8
C-N	[CH3] + [NH]C1c2cncc(OC(F)(F)F)c2CC1C(F)F	82.4
C-H	CNC1c2cncc(OC(F)(F)F)c2[CH]C1C(F)F + [H]	89.4
C-H	[CH2]NC1c2cncc(OC(F)(F)F)c2CC1C(F)F + [H]	91.8
C-C	CNC1[CH]Cc2c(OC(F)(F)F)cncc21 + F[CH]F	93.6
N-H	C[N]C1c2cncc(OC(F)(F)F)c2CC1C(F)F + [H]	94.2
C-H	CNC1[C](C(F)F)Cc2c(OC(F)(F)F)cncc21 + [H]	98.1
C-H	CNC1c2cncc(OC(F)(F)F)c2CC1[C](F)F + [H]	101.1
C-H	CNC1c2[c]ncc(OC(F)(F)F)c2CC1C(F)F + [H]	107.7
C-H	CNC1c2cn[c]c(OC(F)(F)F)c2CC1C(F)F + [H]	107.8
C-O	CNC1c2cnc[c]c2CC1C(F)F + [O]C(F)(F)F	109.8
C-F	CNC1c2cncc(OC(F)(F)F)c2CC1[CH]F + [F]	120.2
C-F	CNC1c2cncc(O[C](F)F)c2CC1C(F)F + [F]	127.5

**CNC=CC(C)(F)P(CCl)c1ccccc1**

bond	radicals formed	bond dissociation enthalpy (kcal/mol)
C-P	CNC=C[C](C)F + ClC[P]c1ccccc1	53.2
C-P	CNC=CC(C)(F)[P]c1ccccc1 + [CH2]Cl	69.1
C-N	[CH3] + CC(F)(C=C[NH])P(CCl)c1ccccc1	71.2
C-C	CNC=C[C](F)P(CCl)c1ccccc1 + [CH3]	72.5
C-Cl	[CH2]P(c1ccccc1)C(C)(F)C=CNC + [Cl]	77.6
C-P	CNC=CC(C)(F)[P]CCl + [c]1ccccc1	86.8
N-H	C[N]C=CC(C)(F)P(CCl)c1ccccc1 + [H]	88.5
C-H	[CH2]NC=CC(C)(F)P(CCl)c1ccccc1 + [H]	91.9
C-H	CNC=CC(C)(F)P([CH]Cl)c1ccccc1 + [H]	94.1
C-F	CNC=C[C](C)P(CCl)c1ccccc1 + [F]	95.6
C-C	[CH]=CNC + C[C](F)P(CCl)c1ccccc1	99.3
C-N	C[NH] + [CH]=CC(C)(F)P(CCl)c1ccccc1	101.4
C-H	[CH2]C(F)(C=CNC)P(CCl)c1ccccc1 + [H]	101.9
C-H	CN[C]=CC(C)(F)P(CCl)c1ccccc1 + [H]	107.7
C-H	CNC=[C]C(C)(F)P(CCl)c1ccccc1 + [H]	111.3
C-H	CNC=CC(C)(F)P(CCl)c1[c]cccc1 + [H]	111.8
C-H	CNC=CC(C)(F)P(CCl)c1c[c]ccc1 + [H]	112.3
C-H	CNC=CC(C)(F)P(CCl)c1cc[c]cc1 + [H]	112.6

**CNC=CCC(C)(CS(N)(=O)=O)c1ccc(N(C)C)cn1**

bond	radicals formed	bond dissociation enthalpy (kcal/mol)
C-C	[CH2]C=CNC + C[C](CS(N)(=O)=O)c1ccc(N(C)C)cn1	57.1
C-N	[CH3] + CN(C)c1ccc(C(C)(CC=C[NH])CS(N)(=O)=O)nc1	70.2
C-N	C[N]c1ccc(C(C)(CC=CNC)CS(N)(=O)=O)nc1 + [CH3]	71.8
C-C	CNC=CC[C](CS(N)(=O)=O)c1ccc(N(C)C)cn1 + [CH3]	74.4
C-S	[CH2]C(C)(CC=CNC)c1ccc(N(C)C)cn1 + N[S](=O)=O	76.4
N-S	CNC=CCC(C)(C[S](=O)=O)c1ccc(N(C)C)cn1 + [NH2]	76.6
C-C	CNC=CC[C](C)c1ccc(N(C)C)cn1 + [CH2]S(N)(=O)=O	78.7
N-H	C[N]C=CCC(C)(CS(N)(=O)=O)c1ccc(N(C)C)cn1 + [H]	85.7
C-H	CNC=C[CH]C(C)(CS(N)(=O)=O)c1ccc(N(C)C)cn1 + [H]	88.8
C-H	[CH2]NC=CCC(C)(CS(N)(=O)=O)c1ccc(N(C)C)cn1 + [H]	90.4
C-H	[CH2]N(C)c1ccc(C(C)(CC=CNC)CS(N)(=O)=O)nc1 + [H]	90.7
C-C	CNC=CC[C](C)CS(N)(=O)=O + CN(C)c1cc[c]nc1	95.1
C-N	CNC=CCC(C)(CS(N)(=O)=O)c1cc[c]cn1 + C[N]C	96.6
C-H	CNC=CCC(C)([CH]S(N)(=O)=O)c1ccc(N(C)C)cn1 + [H]	98.9
C-N	C[NH] + [CH]=CCC(C)(CS(N)(=O)=O)c1ccc(N(C)C)cn1	101.5
C-H	[CH2]C(CC=CNC)(CS(N)(=O)=O)c1ccc(N(C)C)cn1 + [H]	102.2
C-C	[CH]=CNC + [CH2]C(C)(CS(N)(=O)=O)c1ccc(N(C)C)cn1	104.3
C-H	CNC=CCC(C)(CS(N)(=O)=O)c1ccc(N(C)C)[c]n1 + [H]	104.3
N-H	CNC=CCC(C)(CS([NH])(=O)=O)c1ccc(N(C)C)cn1 + [H]	107.0
C-H	CN[C]=CCC(C)(CS(N)(=O)=O)c1ccc(N(C)C)cn1 + [H]	108.3
C-H	CNC=[C]CC(C)(CS(N)(=O)=O)c1ccc(N(C)C)cn1 + [H]	110.9
C-H	CNC=CCC(C)(CS(N)(=O)=O)c1c[c]c(N(C)C)cn1 + [H]	110.9
C-H	CNC=CCC(C)(CS(N)(=O)=O)c1[c]cc(N(C)C)cn1 + [H]	111.7

**CNCC#Cc1nc(NC(=O)c2nnsn2)n(C(C)(C)CCl)n1**

bond	radicals formed	bond dissociation enthalpy (kcal/mol)
C-N	C[NH] + [CH2]C#Cc1nc(NC(=O)c2nnsn2)n(C(C)(C)CCl)n1	68.9
C-N	CNCC#CC1=N[N]C(NC(=O)c2nnsn2)=N1 + C[C](C)CCl	78.7
C-H	CN[CH]C#Cc1nc(NC(=O)c2nnsn2)n(C(C)(C)CCl)n1 + [H]	79.2
C-C	CNCC#Cc1nc(NC(=O)c2nnsn2)n([C](C)C)n1 + [CH2]Cl	82.0
C-N	CNCC#Cc1nc([NH])n(C(C)(C)CCl)n1 + O=[C]c1nnsn1	82.2
C-C	CNCC#Cc1nc(NC(=O)c2nnsn2)n([C](C)CCl)n1 + [CH3]	83.1
C-N	[CH3] + CC(C)(CCl)n1nc(C#CC[NH])nc1NC(=O)c1nnsn1	83.2
C-Cl	[CH2]C(C)(C)n1nc(C#CCNC)nc1NC(=O)c1nnsn1 + [Cl]	85.3
C-H	[CH2]NCC#Cc1nc(NC(=O)c2nnsn2)n(C(C)(C)CCl)n1 + [H]	94.3
N-H	CNCC#Cc1nc([N]C(=O)c2nnsn2)n(C(C)(C)CCl)n1 + [H]	94.4
N-H	C[N]CC#Cc1nc(NC(=O)c2nnsn2)n(C(C)(C)CCl)n1 + [H]	96.1
C-H	CNCC#Cc1nc(NC(=O)c2nnsn2)n(C(C)(C)[CH]Cl)n1 + [H]	98.0
C-H	[CH2]C(C)(CCl)n1nc(C#CCNC)nc1NC(=O)c1nnsn1 + [H]	101.9
C-C	CNCC#Cc1nc(N[C]=O)n(C(C)(C)CCl)n1 + [c]1nnsn1	103.7
C-N	CNCC#Cc1n[c]n(C(C)(C)CCl)n1 + [NH]C(=O)c1nnsn1	115.6
C-C	[CH2]NC + [C]#Cc1nc(NC(=O)c2nnsn2)n(C(C)(C)CCl)n1	116.3
C-C	[C]#CCNC + CC(C)(CCl)n1n[c]nc1NC(=O)c1nnsn1	143.2

**CNCC(=O)CC(=O)c1nncn1CCO**

bond	radicals formed	bond dissociation enthalpy (kcal/mol)
C-H	CN[CH]C(=O)CC(=O)c1nncn1CCO + [H]	74.7
C-N	C[NH] + [CH2]C(=O)CC(=O)c1nncn1CCO	76.3
C-C	CNC[C]=O + [CH2]C(=O)c1nncn1CCO	77.2
C-C	[CH2]NC + O=[C]CC(=O)c1nncn1CCO	78.2
C-N	[CH3] + [NH]CC(=O)CC(=O)c1nncn1CCO	81.8
C-C	[CH2]n1cnnc1C(=O)CC(=O)CNC + [CH2]O	84.1
C-C	[CH2]C(=O)CNC + O=[C]c1nncn1CCO	84.2
C-H	[CH2]NCC(=O)CC(=O)c1nncn1CCO + [H]	93.5
N-H	C[N]CC(=O)CC(=O)c1nncn1CCO + [H]	93.6
C-H	CNCC(=O)[CH]C(=O)c1nncn1CCO + [H]	93.7
C-N	CNCC(=O)CC(=O)C1=NN=C[N]1 + [CH2]CO	94.4
C-H	CNCC(=O)CC(=O)c1nncn1C[CH]O + [H]	94.5
C-O	[CH2]Cn1cnnc1C(=O)CC(=O)CNC + [OH]	96.6
C-H	CNCC(=O)CC(=O)c1nncn1[CH]CO + [H]	98.5
O-H	CNCC(=O)CC(=O)c1nncn1CC[O] + [H]	106.5
C-C	CNCC(=O)C[C]=O + OCCn1[c]nnc1	109.4
C-H	CNCC(=O)CC(=O)c1nn[c]n1CCO + [H]	118.7

**CNCC(C)(Br)C1CNNC1O**

bond	radicals formed	bond dissociation enthalpy (kcal/mol)
C-Br	CNC[C](C)C1CNNC1O + [Br]	73.1
N-H	CNCC(C)(Br)C1C[N]NC1O + [H]	79.6
C-C	[CH2]NC + C[C](Br)C1CNNC1O	80.9
N-H	CNCC(C)(Br)C1CN[N]C1O + [H]	81.0
C-N	C[NH] + [CH2]C(C)(Br)C1CNNC1O	81.5
C-N	[CH3] + CC(Br)(C[NH])C1CNNC1O	83.2
C-C	CNC[C](C)Br + OC1[CH]CNN1	89.2
C-C	CNC[C](Br)C1CNNC1O + [CH3]	90.1
C-H	CNCC(C)(Br)C1CNN[C]1O + [H]	93.2
C-H	[CH2]NCC(C)(Br)C1CNNC1O + [H]	93.3
C-H	CNCC(C)(Br)C1[CH]NNC1O + [H]	93.9
N-H	C[N]CC(C)(Br)C1CNNC1O + [H]	94.3
C-H	CNCC(C)(Br)[C]1CNNC1O + [H]	95.1
C-O	CNCC(C)(Br)C1[CH]NNC1 + [OH]	96.6
C-H	[CH2]C(Br)(CNC)C1CNNC1O + [H]	99.8
O-H	CNCC(C)(Br)C1CNNC1[O] + [H]	107.6